# Bond lengths and angles, computed (gas phase, atoms numbered as in the SMILES, hydrogens last)

## O=C[C@H]1N[C@H]1Cl

bond	length (Å)
O1=C2	1.207
C2-C3	1.487
C3-N4	1.471
N4-C5	1.434
C5-Cl6	1.750
C5-C3	1.490
C2-H7	1.100
C3-H8	1.082
N4-H9	1.020
C5-H10	1.079

angle	value (degrees)
O1-C2-C3	122.8
C2-C3-N4	117.7
C2-C3-C5	118.7
N4-C3-C5	57.9
C3-N4-C5	61.7
N4-C5-Cl6	120.7
N4-C5-C3	60.4
Cl6-C5-C3	120.7

## O=C[C@H]1N[C@@H]1Cl

bond	length (Å)
O1=C2	1.210
C2-C3	1.485
C3-N4	1.470
N4-C5	1.430
C5-Cl6	1.746
C5-C3	1.488
C2-H7	1.100
C3-H8	1.080
N4-H9	1.018
C5-H10	1.080

angle	value (degrees)
O1-C2-C3	121.9
C2-C3-N4	117.1
C2-C3-C5	115.5
N4-C3-C5	57.8
C3-N4-C5	61.7
N4-C5-Cl6	117.2
N4-C5-C3	60.5
Cl6-C5-C3	120.2

## O=C[C@H]1N[C@H]1OC(F)(F)F

bond	length (Å)
O1=C2	1.207
C2-C3	1.488
C3-N4	1.474
N4-C5	1.423
C5-O6	1.406
O6-C7	1.347
C7-F8	1.335
C7-F9	1.337
C7-F10	1.315
C5-C3	1.491
C2-H11	1.100
C3-H12	1.081
N4-H13	1.020
C5-H14	1.081

angle	value (degrees)
O1-C2-C3	122.6
C2-C3-N4	117.3
C2-C3-C5	118.1
N4-C3-C5	57.4
C3-N4-C5	61.9
N4-C5-O6	115.6
N4-C5-C3	60.7
O6-C5-C3	118.9
C5-O6-C7	115.2
O6-C7-F8	112.2
O6-C7-F9	112.2
O6-C7-F10	108.2
F8-C7-F9	106.7
F8-C7-F10	108.7

## O=C[C@H]1N[C@@H]1OC(F)(F)F

bond	length (Å)
O1=C2	1.210
C2-C3	1.484
C3-N4	1.472
N4-C5	1.417
C5-O6	1.404
O6-C7	1.345
C7-F8	1.316
C7-F9	1.337
C7-F10	1.336
C5-C3	1.490
C2-H11	1.099
C3-H12	1.080
N4-H13	1.017
C5-H14	1.082

angle	value (degrees)
O1-C2-C3	121.8
C2-C3-N4	117.2
C2-C3-C5	115.4
N4-C3-C5	57.2
C3-N4-C5	62.1
N4-C5-O6	112.9
N4-C5-C3	60.8
O6-C5-C3	119.2
C5-O6-C7	114.6
O6-C7-F8	108.2
O6-C7-F9	112.4
O6-C7-F10	112.3
F8-C7-F9	108.5
F8-C7-F10	108.7